**Electron affinities of radicals, calculated (gas phase, 298.15 K, machine-learned potential, ±2 kJ/mol)**

| radical | anion | electron affinity (kJ/mol) |
| --- | --- | --- |
| [O]N1CCN=N1 | [O-]N1CCN=N1 | 136 |
| N#C[C](CN)Oc1ccccc1 | N#C[C-](CN)Oc1ccccc1 | 172 |
| N#CC(C[NH])Oc1ccccc1 | N#CC(C[NH-])Oc1ccccc1 | 160 |